Calculated bonds broken and formed (isolated molecules, 298.15 K, bond dissociation enthalpies in kJ/mol, ±1.9 kJ/mol)

CC(=C=O)S(C)=O + O (water) → CO (methanol) + CS(=O)C=C=O
Broken: C-C in CC(=C=O)S(C)=O 359.2, O-H in O (water) 496.4
Formed: C-O in CO (methanol) 384.1, C-H in CS(=O)C=C=O 403.2
ΔH = 855.6 - 787.3 = 68.3 kJ/mol